Calculated enthalpies of isomers (isolated molecules, 298.15 K)

C12H12FNO2 (±1.1 kJ/mol):

| isomer | enthalpy above the lowest of these (kJ/mol) |
| --- | --- |
| O=[N+]([O-])[C@@H]1CCC=C[C@H]1c1ccc(F)cc1 | 0.0 |
| O=[N+]([O-])[C@@H]1CCC=C[C@@H]1c1ccc(F)cc1 | 3.2 |

C6H10ClNO2 (±0.8 kJ/mol):

| isomer | enthalpy above the lowest of these (kJ/mol) |
| --- | --- |
| CC(=O)N[C@@H]1C[C@@H](Cl)CO1 | 0.0 |
| CC(=O)N[C@@H]1C[C@H](Cl)CO1 | 0.8 |

C5H4F3N5 (±2 kJ/mol):

| isomer | enthalpy above the lowest of these (kJ/mol) |
| --- | --- |
| C#CN(C)c1nnnn1C(F)(F)F | 64.5 |
| C#CN(NC(F)(F)F)c1ncn[nH]1 | 0.0 |

C5H11N (±0.7 kJ/mol):

| isomer | enthalpy above the lowest of these (kJ/mol) |
| --- | --- |
| CC/C=N/CC | 0.0 |
| CC/C=N\CC | 18.2 |

C3H9NOSSi (±1.4 kJ/mol):

| isomer | enthalpy above the lowest of these (kJ/mol) |
| --- | --- |
| NCC(=S)OC[SiH3] | 0.0 |
| CSC[C@@H]([SiH3])N=O | 161.4 |

C7H8O4 (±0.9 kJ/mol):

| isomer | enthalpy above the lowest of these (kJ/mol) |
| --- | --- |
| CC(=O)/C=C/C(=O)CC(=O)O | 0.0 |
| CC(=O)/C=C\C(=O)CC(=O)O | 9.4 |

C13H26NO3PSi (±1.2 kJ/mol):

| isomer | enthalpy above the lowest of these (kJ/mol) |
| --- | --- |
| COC(=O)C[P@@](C)[C@@H]1C[C@H]([Si](C)(C)C)C[C@@H](C=O)N1 | 0.0 |
| COC(=O)C[P@@](C)[C@@H]1C[C@@H]([Si](C)(C)C)C[C@H](C=O)N1 | 12.3 |
| COC(=O)C[P@@](C)[C@H]1C[C@@H]([Si](C)(C)C)C[C@@H](C=O)N1 | 0.8 |
| COC(=O)C[P@@](C)[C@@H]1C[C@@H]([Si](C)(C)C)C[C@@H](C=O)N1 | 12.6 |

C12H17NO (±1 kJ/mol):

| isomer | enthalpy above the lowest of these (kJ/mol) |
| --- | --- |
| NC[C@@H]1C[C@H](Cc2ccccc2)CO1 | 1.3 |
| NC[C@@H]1C[C@@H](Cc2ccccc2)CO1 | 0.0 |